## Geometry (computed, gas phase, Å, at the energy minimum)

### FC(F)(F)c1ccccn1, C6H4F3N

14
FC(F)(F)c1ccccn1 C6H4F3N
H 1.8543 1.8223 -1.7199
C 1.1460 -0.1711 -1.3155
N -0.4003 1.0625 0.6533
C 0.2964 -0.9239 -0.5126
H 1.7432 -0.6489 -2.0785
C -0.4455 -0.2526 0.4473
F -2.6446 -0.5622 1.2227
C 0.4188 1.7678 -0.1237
F -1.0528 -0.8348 2.6430
F -1.3884 -2.3069 1.1078
H 0.2106 -1.9928 -0.6263
C 1.2094 1.1991 -1.1187
H 0.4441 2.8340 0.0573
C -1.3913 -0.9926 1.3637

Rotational constants (GHz): 2.912, 0.982, 0.842

### C[C@H](c1cnon1)[C@H]1CC[C@H](OC[C@]2(C#N)CCO2)C[C@@H](F)[C@H]1F, C16H21F2N3O3

45
C[C@H](c1cnon1)[C@H]1CC[C@H](OC[C@]2(C#N)CCO2)C[C@@H](F)[C@H]1F C16H21F2N3O3
C 0.1405 3.6185 0.3829
H -0.5427 1.5660 -0.8377
H 0.7424 4.2264 1.0609
F -1.4565 -0.5011 -1.4646
C 1.9535 -2.9792 -0.3178
C -3.1157 3.7269 0.1454
H -2.4008 -1.3163 0.0812
H 0.1276 -5.4551 -0.7045
H 2.5495 -0.6244 -1.0393
H -2.0117 0.7982 0.9684
H 0.9680 -0.4892 -1.7776
N 1.9733 -4.3278 1.7257
C 2.0731 -3.3439 -1.7970
O -0.1358 2.3925 1.0075
H -3.4996 2.7453 0.4149
H 1.2624 -1.5219 1.0442
C 1.3015 0.7796 -0.0450
O -2.0157 3.6177 -0.7938
C -0.4322 -2.0871 -0.0327
N 0.5953 -6.0404 1.2257
H 2.4196 -2.4896 -2.3746
C 1.0583 -1.7535 -0.0069
C -0.8130 5.6810 -0.5087
O 1.3938 -5.4803 2.1841
H 2.8015 -4.1447 -1.9198
F -0.7376 -2.9521 -1.0817
H -3.9148 4.3441 -0.2620
C 0.6752 -5.2488 0.1969
H -0.6932 -0.0896 1.7117
C -1.1470 4.3686 0.0703
C -2.2191 4.4177 1.1768
H -2.5206 5.4103 1.4923
H 2.9474 -2.6982 0.0368
H 1.8637 1.5698 -0.5472
H 1.7373 0.6711 0.9521
H 1.1249 -3.6678 -2.2152
C -1.4072 -0.9263 -0.1419
C -0.1306 1.2627 0.1250
H -0.6767 -2.6283 0.8856
C -1.0886 0.2606 0.7548
H 0.7020 3.4845 -0.5457
N -0.5274 6.7142 -0.9433
C 1.5442 -4.1633 0.5043
H -1.9540 3.7993 2.0278
C 1.4850 -0.5259 -0.8184

Rotational constants (GHz): 0.657, 0.096, 0.094